Calculated heats of reaction (gas phase, 298.15 K, from a machine-learned potential, ±0.6 kcal/mol)

reaction,type,heat of reaction (kcal/mol)
COC(C)CCl + chlorine (ClCl) -> COC(CCl)CCl + hydrogen chloride (Cl),chlorination of a saturated carbon,-27.3
CSCNC(=O)C(N)C1CC1 + methane (C) -> methylcyclopropane (CC1CC1) + CSCNC(=O)CN,exchange of groups with methane,6.0
O=[N+]([O-])CC(O)CC1CC1 + chlorine (ClCl) -> O=[N+]([O-])C(Cl)C(O)CC1CC1 + hydrogen chloride (Cl),chlorination of a saturated carbon,-24.1
C=COC(C=Cc1ccc([N+](=O)[O-])cc1)B(O)O + water (O) -> CC(O)OC(C=Cc1ccc([N+](=O)[O-])cc1)B(O)O,addition of water to the C=C bond,-15.8
OCNCF + chlorine (ClCl) -> OC(Cl)NCF + hydrogen chloride (Cl),chlorination of a saturated carbon,-31.3
C=CCC=NCCO + hydrogen ([H][H]) -> CCCC=NCCO,hydrogenation of the C=C bond,-30.5
O=CCN=CCc1ccccc1 + nitric acid (O[N+](=O)[O-]) -> O=CCN=CCc1cccc([N+](=O)[O-])c1 + water (O),nitration of the aromatic ring with nitric acid,-30.2
CN(C)C1COC(O)C1 -> CN(C)C1COC(=O)C1 + hydrogen ([H][H]),loss of hydrogen from the alcohol,3.4